**Proton affinities, calculated (isolated molecules, 298.15 K, ±2 kJ/mol)**

CC(=O)Nc1cc(C(C)C)cc(Br)n1

| ion formed | atom | proton affinity (kJ/mol) |
| --- | --- | --- |
| CC(=O)Nc1cc(C(C)C)cc(Br)[nH+]1 | N | 953 |
| CC(=[OH+])Nc1cc(C(C)C)cc(Br)n1 | O | 878 |

CC(=O)Nc1cc(C2CC2)cc(O)n1

| ion formed | atom | proton affinity (kJ/mol) |
| --- | --- | --- |
| CC(=[OH+])Nc1cc(C2CC2)cc(O)n1 | O | 927 |
| CC(=O)Nc1cc(C2CC2)cc([OH2+])n1 | O | 758 |

CC(=O)Nc1cc(C2CC2)cc([N+](=O)[O-])n1

| ion formed | atom | proton affinity (kJ/mol) |
| --- | --- | --- |
| CC(=O)Nc1cc(C2CC2)cc([N+](=O)[O-])[nH+]1 | N | 929 |
| CC(=[OH+])Nc1cc(C2CC2)cc([N+](=O)[O-])n1 | O | 912 |

CC(=O)Nc1cc(F)nc(Br)c1

| ion formed | atom | proton affinity (kJ/mol) |
| --- | --- | --- |
| CC(=O)Nc1cc(F)[nH+]c(Br)c1 | N | 901 |
| CC(=[OH+])Nc1cc(F)nc(Br)c1 | O | 831 |

CC(=O)Nc1cc(N)nc(C2CC2)c1

| ion formed | atom | proton affinity (kJ/mol) |
| --- | --- | --- |
| CC(=O)Nc1cc(N)[nH+]c(C2CC2)c1 | N | 983 |
| CC(=O)Nc1cc([NH3+])nc(C2CC2)c1 | N | 903 |
| CC(=[OH+])Nc1cc(N)nc(C2CC2)c1 | O | 895 |